Reaction thermochemistry, computed (isolated molecules, 298.15 K, from a machine-learned potential, ±0.7 kcal/mol):

reaction	reaction enthalpy (kcal/mol)
CCOC12CCCC1C(N)CN2C + 2 O (water) = CCOC12CCCC1C([N+](=O)[O-])CN2C + 3 [H][H] (hydrogen)	103.2
CCOC12CC(Cl)CC1C([N+](=O)[O-])CN2C + Cl (hydrogen chloride) = CCOC12CCCC1C([N+](=O)[O-])CN2C + ClCl (chlorine)	30.3
CC (ethane) + COC12CCCC1C([N+](=O)[O-])CN2C = CCOC12CCCC1C([N+](=O)[O-])CN2C + C (methane)	-6.1
CCOC12CCCC1C([N+](=O)[O-])C(Cl)N2C + Cl (hydrogen chloride) = CCOC12CCCC1C([N+](=O)[O-])CN2C + ClCl (chlorine)	33.0
CC(=O)NC1(N(C)C)OCS(=O)C1N(C)C + O (water) = CC(=O)NC1(N(C)C)OCSC1N(C)C + OO (hydrogen peroxide)	46.0
CC(=O)O (acetic acid) + CN(C)C1SCOC1(N)N(C)C = CC(=O)NC1(N(C)C)OCSC1N(C)C + O (water)	-0.5
CC(=O)NC1(N(C)C)OCSC1(Cl)N(C)C + Cl (hydrogen chloride) = CC(=O)NC1(N(C)C)OCSC1N(C)C + ClCl (chlorine)	21.4
CC(=O)NC1(N(C)C)OCSC1N(C)CCl + Cl (hydrogen chloride) = CC(=O)NC1(N(C)C)OCSC1N(C)C + ClCl (chlorine)	31.7
NC(=O)N1CCC(S)C1 = N#CN1CCC(S)C1 + O (water)	31.8
N#CN1CCC(S)C1Cl + Cl (hydrogen chloride) = N#CN1CCC(S)C1 + ClCl (chlorine)	32.4
N#CN1CC(S)CC1Cl + Cl (hydrogen chloride) = N#CN1CCC(S)C1 + ClCl (chlorine)	31.8
CCC(C)OC(F)(F)F = FC(F)(F)OC1CCC1 (trifluoromethoxycyclobutane) + [H][H] (hydrogen)	36.0
FC(F)(F)OC1CCC1Cl + Cl (hydrogen chloride) = FC(F)(F)OC1CCC1 (trifluoromethoxycyclobutane) + ClCl (chlorine)	30.4
FC(F)(F)OC1(Cl)CCC1 + Cl (hydrogen chloride) = FC(F)(F)OC1CCC1 (trifluoromethoxycyclobutane) + ClCl (chlorine)	28.8
CCCCOC(F)(F)F = FC(F)(F)OC1CCC1 (trifluoromethoxycyclobutane) + [H][H] (hydrogen)	32.2
CN=CCC=NCCO + O (water) = O=CCC=NCCO + CN (methylamine)	2.5
O=CCC=NC(Cl)CO + Cl (hydrogen chloride) = O=CCC=NCCO + ClCl (chlorine)	32.3
OCCN=CCC=NO + O (water) = O=CCC=NCCO + NO (hydroxylamine)	15.2
O=CCC=NCC=O + [H][H] (hydrogen) = O=CCC=NCCO	-20.0
Cc1csc(S)n1 + NC=O (formamide) = NC(=O)c1csc(S)n1 + C (methane)	-9.6
NC(=O)c1nc(S)sc1Cl + Cl (hydrogen chloride) = NC(=O)c1csc(S)n1 + ClCl (chlorine)	21.6
NC(=O)c1nc(S)sc1[N+](=O)[O-] + O (water) = NC(=O)c1csc(S)n1 + O[N+](=O)[O-] (nitric acid)	14.5
N (ammonia) + O=C(O)c1csc(S)n1 = NC(=O)c1csc(S)n1 + O (water)	-4.6
CBCC(N)=O + Cc1ccccc1 (toluene) = NC(=O)CBCc1ccccc1 + C (methane)	-2.7
NC(=O)CBC(Cl)c1ccccc1 + Cl (hydrogen chloride) = NC(=O)CBCc1ccccc1 + ClCl (chlorine)	28.2
NC(=O)CBCc1cccc(Cl)c1 + Cl (hydrogen chloride) = NC(=O)CBCc1ccccc1 + ClCl (chlorine)	28.9
NCCOc1cccc(C=O)c1 + [H][H] (hydrogen) = NCCOc1cccc(CO)c1	-13.4
NCCOc1ccc(Cl)c(CO)c1 + Cl (hydrogen chloride) = NCCOc1cccc(CO)c1 + ClCl (chlorine)	29.4
CO (methanol) + Cc1cccc(OCCN)c1 = NCCOc1cccc(CO)c1 + C (methane)	-4.8
NC(Cl)COc1cccc(CO)c1 + Cl (hydrogen chloride) = NCCOc1cccc(CO)c1 + ClCl (chlorine)	33.4